Tautomers (calculated, isolated molecules, 298.15 K, ±1.4 to 3 kJ/mol)

| tautomer A | tautomer B | ΔH (A to B) (kJ/mol) | ΔG (A to B) (kJ/mol) | B at equilibrium (%) |
| --- | --- | --- | --- | --- |
| CCOc1nc(OCC=O)nc(=O)[nH]1 | CCOc1nc(O)nc(OCC=O)n1 | 7 | 8 | 4 |
| CCOc1nc(=O)nc(OC=CO)[nH]1 | CCOc1nc(O)nc(OCC=O)n1 | -58 | -57 | >99 |
| CCOc1nc(OC=CO)nc(=O)[nH]1 | CCOc1nc(O)nc(OCC=O)n1 | -22 | -20 | >99 |
| CCOc1nc(O)nc(OC=CO)n1 | CCOc1nc(O)nc(OCC=O)n1 | -28 | -27 | >99 |
| C=C(O)C1C=CC(=O)C=C1Br | CC(=O)c1ccc(O)cc1Br | -116 | -114 | >99 |
| C=C(O)C1=C(Br)CC(=O)C=C1 | CC(=O)c1ccc(O)cc1Br | -117 | -114 | >99 |
| CC(=O)C1=CCC(=O)C=C1Br | CC(=O)c1ccc(O)cc1Br | -80 | -77 | >99 |
| CC(O)=C1C=CC(=O)C=C1Br | CC(=O)c1ccc(O)cc1Br | -64 | -64 | >99 |
| COC(=O)c1ncc(OC)[nH]1 | COC(=O)c1nc(OC)c[nH]1 | -11 | -12 | >99 |
| COC1=NC(=C(O)OC)N=C1 | COC(=O)c1nc(OC)c[nH]1 | -82 | -85 | >99 |
| COC(=O)C1N=CC(OC)=N1 | COC(=O)c1nc(OC)c[nH]1 | -56 | -56 | >99 |
| COCC(O)C=O | COCC(=O)CO | -11 | -12 | >99 |
| COC=C(O)CO | COCC(=O)CO | -38 | -38 | >99 |
| COCC(O)=CO | COCC(=O)CO | -29 | -31 | >99 |
| C=C(O)N=CC(=O)O | CC(=O)N=CC(=O)O | -50 | -54 | >99 |
| COC(C=C(C)O)(OC)c1ccc(C)cc1 | COC(CC(C)=O)(OC)c1ccc(C)cc1 | -27 | -27 | >99 |
| C=C(O)CC(OC)(OC)c1ccc(C)cc1 | COC(CC(C)=O)(OC)c1ccc(C)cc1 | -47 | -49 | >99 |
| O=C(N=c1nn[nH][nH]1)Oc1ccc2[nH]cnc2c1O | O=C(Nc1nn[nH]n1)Oc1ccc2[nH]cnc2c1O | -106 | -109 | >99 |
| O=C(Nc1nnn[nH]1)Oc1ccc2[nH]cnc2c1O | O=C(Nc1nn[nH]n1)Oc1ccc2[nH]cnc2c1O | 21 | 19 | <1 |
| O=C(N=c1[nH]nn[nH]1)Oc1ccc2[nH]cnc2c1O | O=C(Nc1nn[nH]n1)Oc1ccc2[nH]cnc2c1O | -13 | -16 | >99 |
| O=C(Nc1nnn[nH]1)Oc1ccc2nc[nH]c2c1O | O=C(Nc1nn[nH]n1)Oc1ccc2[nH]cnc2c1O | 17 | 13 | <1 |
| C=C(O)OCC(O)Cc1ccccc1 | CC(=O)OCC(O)Cc1ccccc1 | -111 | -114 | >99 |